**Bonds broken and formed (computed, gas phase, 298.15 K, bond dissociation enthalpies in kJ/mol, machine-learned potential, ±2 kJ/mol)**

N#CC(N)(C=O)CC1CO1 + ClCl -> Cl + N#CC(N)(C=O)C(Cl)C1CO1
Broken: H-C in N#CC(N)(C=O)CC1CO1 416, Cl-Cl in ClCl 242
Formed: H-Cl in Cl 431, C-Cl in N#CC(N)(C=O)C(Cl)C1CO1 339
ΔH = 658 - 770 = -112 kJ/mol